# Calculated conformers of [N-]=[N+]=NC(=O)CC(=O)CC=O (gas phase, atoms numbered as in the SMILES, hydrogens last, from a machine-learned potential, ±0.004 eV)

conformer	shape	relative energy (eV)
1	N2-N3-C4-O5 0°; N3-C4-C6-C7 -166°; C4-C6-C7-O8 -145°; C6-C7-C9-C10 42°; C7-C9-C10-O11 -5°	0.000
2	N2-N3-C4-O5 1°; N3-C4-C6-C7 -176°; C4-C6-C7-O8 139°; C6-C7-C9-C10 -43°; C7-C9-C10-O11 -3°	0.002
3	N2-N3-C4-O5 1°; N3-C4-C6-C7 -157°; C4-C6-C7-O8 138°; C6-C7-C9-C10 -45°; C7-C9-C10-O11 -10°	0.005
4	N2-N3-C4-O5 -1°; N3-C4-C6-C7 175°; C4-C6-C7-O8 -102°; C6-C7-C9-C10 -34°; C7-C9-C10-O11 75°	0.043